Computed bond lengths and angles (isolated molecules, atoms numbered as in the SMILES, hydrogens last)

c1cc2conc2c2c1OCC2

bond: length (Å)
C1:C2: 1.362
C2:C3: 1.428
C3:C4: 1.366
C4:O5: 1.333
O5:N6: 1.398
N6:C7: 1.322
C7:C8: 1.416
C8:C9: 1.360
C9-O10: 1.358
O10-C11: 1.451
C11-C12: 1.539
C9:C1: 1.429
C7:C3: 1.435
C12-C8: 1.499

angle: value (degrees)
C2-C1-C9: 118.9
C1-C2-C3: 118.5
C2-C3-C4: 135.7
C2-C3-C7: 121.5
C4-C3-C7: 102.8
C3-C4-O5: 110.2
C4-O5-N6: 110.3
O5-N6-C7: 104.4
N6-C7-C8: 128.7
N6-C7-C3: 112.3
C8-C7-C3: 119.0
C7-C8-C9: 117.2
C7-C8-C12: 133.6
C9-C8-C12: 109.1

CP(C)c1cc(C#N)cc(NCC(=O)NC2CCCCCCC2)c1

bond: length (Å)
C1-P2: 1.836
P2-C3: 1.840
P2-C4: 1.829
C4:C5: 1.394
C5:C6: 1.395
C6-C7: 1.436
C7#N8: 1.158
C6:C9: 1.391
C9:C10: 1.396
C10-N11: 1.394
N11-C12: 1.443
C12-C13: 1.530
C13=O14: 1.219
C13-N15: 1.352
N15-C16: 1.461
C16-C17: 1.533
C17-C18: 1.534
C18-C19: 1.532
C19-C20: 1.525
C20-C21: 1.525
C21-C22: 1.532
C22-C23: 1.535
C10:C24: 1.399
C24:C4: 1.395
C23-C16: 1.528

angle: value (degrees)
C1-P2-C3: 98.8
C1-P2-C4: 101.7
C3-P2-C4: 99.1
P2-C4-C5: 117.8
P2-C4-C24: 122.9
C5-C4-C24: 119.2
C4-C5-C6: 119.3
C5-C6-C7: 119.4
C5-C6-C9: 121.3
C7-C6-C9: 119.2
C6-C7-N8: 179.6
C6-C9-C10: 119.7
C9-C10-N11: 119.2
C9-C10-C24: 118.8

CC(=O)c1c(C)nc(/N=C(\S)[C@H]2N[C@H]3CCOC[C@@H]3N2)nc1Cl

bond: length (Å)
C1-C2: 1.509
C2=O3: 1.212
C2-C4: 1.499
C4:C5: 1.408
C5-C6: 1.497
C5:N7: 1.334
N7:C8: 1.332
C8-N9: 1.391
N9=C10: 1.275
C10-S11: 1.757
C10-C12: 1.527
C12-N13: 1.467
N13-C14: 1.462
C14-C15: 1.510
C15-C16: 1.531
C16-O17: 1.419
O17-C18: 1.421
C18-C19: 1.513
C19-N20: 1.455
C8:N21: 1.335
N21:C22: 1.319
C22-Cl23: 1.729
C22:C4: 1.391
N20-C12: 1.478
C19-C14: 1.510

angle: value (degrees)
C1-C2-O3: 120.9
C1-C2-C4: 119.7
O3-C2-C4: 119.3
C2-C4-C5: 120.5
C2-C4-C22: 124.4
C5-C4-C22: 115.1
C4-C5-C6: 122.5
C4-C5-N7: 121.5
C6-C5-N7: 116.0
C5-N7-C8: 117.1
N7-C8-N9: 116.2
N7-C8-N21: 126.5
N9-C8-N21: 117.2
C8-N9-C10: 120.5

c1csc(N[C@H]2CNC[C@H]3CCCC[C@H]32)c1

bond: length (Å)
C1:C2: 1.360
C2:S3: 1.724
S3:C4: 1.731
C4-N5: 1.389
N5-C6: 1.458
C6-C7: 1.521
C7-N8: 1.455
N8-C9: 1.459
C9-C10: 1.525
C10-C11: 1.529
C11-C12: 1.526
C12-C13: 1.524
C13-C14: 1.526
C14-C15: 1.530
C4:C16: 1.370
C16:C1: 1.426
C15-C6: 1.539
C15-C10: 1.538

angle: value (degrees)
C2-C1-C16: 113.4
C1-C2-S3: 111.1
C2-S3-C4: 92.1
S3-C4-N5: 119.8
S3-C4-C16: 111.1
N5-C4-C16: 129.1
C4-N5-C6: 117.9
N5-C6-C7: 108.2
N5-C6-C15: 114.4
C7-C6-C15: 111.6
C6-C7-N8: 109.2
C7-N8-C9: 111.6
N8-C9-C10: 109.1
C9-C10-C11: 112.6

c1csc(N[C@H]2CNC[C@H]3CCCC[C@@H]32)c1

bond: length (Å)
C1:C2: 1.360
C2:S3: 1.724
S3:C4: 1.731
C4-N5: 1.389
N5-C6: 1.458
C6-C7: 1.533
C7-N8: 1.454
N8-C9: 1.457
C9-C10: 1.524
C10-C11: 1.525
C11-C12: 1.524
C12-C13: 1.525
C13-C14: 1.525
C14-C15: 1.526
C4:C16: 1.370
C16:C1: 1.427
C15-C6: 1.525
C15-C10: 1.532

angle: value (degrees)
C2-C1-C16: 113.4
C1-C2-S3: 111.1
C2-S3-C4: 92.1
S3-C4-N5: 119.5
S3-C4-C16: 111.1
N5-C4-C16: 129.4
C4-N5-C6: 118.3
N5-C6-C7: 111.8
N5-C6-C15: 110.0
C7-C6-C15: 110.6
C6-C7-N8: 114.5
C7-N8-C9: 111.3
N8-C9-C10: 114.2
C9-C10-C11: 111.9

C[Si](C)(C)[C@H]1CC[C@@H]1N

bond: length (Å)
C1-Si2: 1.867
Si2-C3: 1.872
Si2-C4: 1.871
Si2-C5: 1.872
C5-C6: 1.557
C6-C7: 1.543
C7-C8: 1.548
C8-N9: 1.445
C8-C5: 1.550

angle: value (degrees)
C1-Si2-C3: 109.7
C1-Si2-C4: 110.3
C1-Si2-C5: 109.3
C3-Si2-C4: 109.3
C3-Si2-C5: 109.1
C4-Si2-C5: 109.1
Si2-C5-C6: 121.2
Si2-C5-C8: 119.9
C6-C5-C8: 87.3
C5-C6-C7: 88.6
C6-C7-C8: 87.9
C7-C8-N9: 122.9
C7-C8-C5: 88.6
N9-C8-C5: 116.5